A distorted molecule: calculated forces (kJ/mol/nm, ±9) and positions (nm); atoms in the order of the SMILES, hydrogens last

## N#C[C@](N)(CCCO)Cc1ccccc1

Energy above the relaxed shape: 245.6 kJ/mol

{"atoms": ["N", "C", "C", "N", "C", "C", "C", "O", "C", "C", "C", "C", "C", "C", "C", "H", "H", "H", "H", "H", "H", "H", "H", "H", "H", "H", "H", "H", "H", "H", "H"],
 "forces": [[762.0, -3594.0, -1454.0], [-436.0, 3392.0, 1108.0], [-21.0, -1311.0, 492.0], [3941.0, -2685.0, 2672.0], [-745.0, 5964.0, 247.0], [2353.0, 1508.0, 5848.0], [-2714.0, -1085.0, -1731.0], [-188.0, -2641.0, 3018.0], [-2273.0, 1394.0, 1635.0], [1789.0, -240.0, -2113.0], [-2208.0, -530.0, 3514.0], [-789.0, -2765.0, -2315.0], [2296.0, 3433.0, -1017.0], [-1100.0, -1255.0, 3311.0], [2658.0, 327.0, -6367.0], [-4907.0, 1465.0, -887.0], [1225.0, 1156.0, -689.0], [1272.0, -3771.0, -2092.0], [-220.0, -172.0, -55.0], [483.0, -1699.0, -1152.0], [-767.0, 195.0, -3620.0], [609.0, 140.0, 243.0], [-909.0, 99.0, -431.0], [1299.0, 2625.0, -1063.0], [-190.0, -89.0, -969.0], [296.0, -1927.0, -626.0], [593.0, 1143.0, -45.0], [627.0, 47.0, -544.0], [-949.0, -737.0, 815.0], [-33.0, 559.0, -156.0], [-1755.0, 1057.0, 4425.0]],
 "positions": [[-0.1109, 0.2207, 0.1253], [-0.0856, 0.1134, 0.0779], [-0.0476, -0.0124, 0.0075], [-0.0723, -0.0046, -0.1391], [-0.1363, -0.1321, 0.07], [-0.2872, -0.1012, 0.0453], [-0.358, -0.2112, 0.1117], [-0.3428, -0.2122, 0.2473], [0.1065, -0.045, 0.0358], [0.1949, 0.0522, -0.0262], [0.2546, 0.0213, -0.1602], [0.3433, 0.1117, -0.2089], [0.3724, 0.226, -0.1467], [0.3152, 0.2617, -0.0309], [0.2301, 0.1671, 0.0411], [-0.1585, 0.0233, -0.1551], [-0.012, 0.0603, -0.1797], [-0.1133, -0.2119, 0.0168], [-0.112, -0.1391, 0.1757], [-0.3149, -0.0025, 0.1038], [-0.3155, -0.0906, -0.0498], [-0.3415, -0.3086, 0.0624], [-0.4628, -0.1953, 0.0943], [-0.3865, -0.2987, 0.2842], [0.1202, -0.0459, 0.1474], [0.1215, -0.1398, -0.0027], [0.2228, -0.0775, -0.2017], [0.382, 0.0893, -0.3054], [0.4462, 0.2947, -0.1984], [0.3486, 0.346, 0.0261], [0.1948, 0.1895, 0.1292]]}